# Computed conformers (isolated molecules, atoms numbered as in the SMILES, hydrogens last, ±0.4 kJ/mol)

## NC(=O)c1cc(S)cc(C(=O)O)c1

conformer: shape, relative energy (kJ/mol)
- 1: H14-N1-C2-O3 -164°; N1-C2-C4-C5 -166°; C5-C6-S7-H17 -2°; C8-C9-C10-O11 179°; C9-C10-O12-H19 180°, 0.0
- 2: H14-N1-C2-O3 -162°; N1-C2-C4-C5 -164°; C5-C6-S7-H17 -2°; C8-C9-C10-O11 0°; C9-C10-O12-H19 180°, 1.3
- 3: H14-N1-C2-O3 -159°; N1-C2-C4-C5 22°; C5-C6-S7-H17 179°; C8-C9-C10-O11 1°; C9-C10-O12-H19 -180°, 3.6
- 4: H14-N1-C2-O3 159°; N1-C2-C4-C5 -23°; C5-C6-S7-H17 -177°; C8-C9-C10-O11 179°; C9-C10-O12-H19 180°, 6.0

## NS(=O)(=O)[C@@]1(Br)C[C@H](F)C1

- 1: H11-N1-S2-O3 -14°; N1-S2-C5-Br6 -61°, 0.0
- 2: H11-N1-S2-O3 174°; N1-S2-C5-Br6 -57°, 0.5
- 3: H11-N1-S2-O3 130°; N1-S2-C5-Br6 -180°, 9.6

## C=C[C@H](N=C=O)C(=O)OC

- 1: C1-C2-C3-N4 5°; C2-C3-N4-C5 -108°; C2-C3-C7-O8 115°; C3-C7-O9-C10 178°, 0.0
- 2: C1-C2-C3-N4 -126°; C2-C3-N4-C5 -91°; C2-C3-C7-O8 98°; C3-C7-O9-C10 176°, 4.4

## Cc1nscc1C(C)C

- 1: C5-C6-C7-C8 62°, 0.0
- 2: C5-C6-C7-C8 -108°, 4.0

## Cc1noc(/C=C/C(=O)O)n1

- 1: O4-C5-C6-C7 179°; C6-C7-C8-O9 0°; C7-C8-O10-H17 -180°, 0.0
- 2: O4-C5-C6-C7 0°; C6-C7-C8-O9 0°; C7-C8-O10-H17 -180°, 4.5
- 3: O4-C5-C6-C7 0°; C6-C7-C8-O9 179°; C7-C8-O10-H17 180°, 6.0
- 4: O4-C5-C6-C7 -179°; C6-C7-C8-O9 2°; C7-C8-O10-H17 0°, 22.2
- 5: O4-C5-C6-C7 0°; C6-C7-C8-O9 0°; C7-C8-O10-H17 0°, 27.2

## Cc1noc(/C=C\C(=O)O)n1

- 1: O4-C5-C6-C7 -180°; C6-C7-C8-O9 180°; C7-C8-O10-H17 0°; hydrogen bond O10-H···N11 1.72 Å, 0.0
- 2: O4-C5-C6-C7 178°; C6-C7-C8-O9 -96°; C7-C8-O10-H17 180°, 14.3
- 3: O4-C5-C6-C7 -15°; C6-C7-C8-O9 121°; C7-C8-O10-H17 178°, 14.9
- 4: O4-C5-C6-C7 27°; C6-C7-C8-O9 38°; C7-C8-O10-H17 -179°, 19.6